**Electron affinities of radicals, computed (gas phase, 298.15 K, from a machine-learned potential, ±0.6 kcal/mol)**

{"radical": "[O]C(=O)c1ccc2ccc(C(F)(F)F)cc2n1", "anion": "O=C([O-])c1ccc2ccc(C(F)(F)F)cc2n1", "electron_affinity_kcal_per_mol": 89.5}